**Conformers (computed, gas phase, atoms numbered as in the SMILES, hydrogens last, machine-learned potential, ±0.4 kJ/mol)**

**CSC[C@H](Cl)CCC(=O)O**

conformer: shape | ΔE (kJ/mol)
- 1: C1-S2-C3-C4 62°; S2-C3-C4-Cl5 -177°; C3-C4-C6-C7 -175°; C4-C6-C7-C8 67°; C6-C7-C8-O9 2° | 0.0
- 2: C1-S2-C3-C4 -94°; S2-C3-C4-Cl5 68°; C3-C4-C6-C7 -173°; C4-C6-C7-C8 68°; C6-C7-C8-O9 4° | 7.8
- 3: C1-S2-C3-C4 -97°; S2-C3-C4-Cl5 -174°; C3-C4-C6-C7 -178°; C4-C6-C7-C8 177°; C6-C7-C8-O9 2° | 8.3
- 4: C1-S2-C3-C4 -67°; S2-C3-C4-Cl5 -64°; C3-C4-C6-C7 -175°; C4-C6-C7-C8 69°; C6-C7-C8-O9 3° | 8.5
- 5: C1-S2-C3-C4 96°; S2-C3-C4-Cl5 -67°; C3-C4-C6-C7 -175°; C4-C6-C7-C8 68°; C6-C7-C8-O9 7° | 9.6

**CSCC[C@H](CCl)c1ccccc1**

- 1: C1-S2-C3-C4 -176°; S2-C3-C4-C5 62°; C3-C4-C5-C6 179°; C4-C5-C6-Cl7 62°; C4-C5-C8-C9 -117° | 0.0
- 2: C1-S2-C3-C4 -178°; S2-C3-C4-C5 63°; C3-C4-C5-C6 179°; C4-C5-C6-Cl7 64°; C4-C5-C8-C9 -118° | 0.0
- 3: C1-S2-C3-C4 -71°; S2-C3-C4-C5 178°; C3-C4-C5-C6 -177°; C4-C5-C6-Cl7 64°; C4-C5-C8-C9 -124° | 0.7
- 4: C1-S2-C3-C4 67°; S2-C3-C4-C5 61°; C3-C4-C5-C6 -176°; C4-C5-C6-Cl7 174°; C4-C5-C8-C9 -116° | 0.8
- 5: C1-S2-C3-C4 178°; S2-C3-C4-C5 178°; C3-C4-C5-C6 -177°; C4-C5-C6-Cl7 64°; C4-C5-C8-C9 58° | 2.4

**CSCC[C@H](CO)CCN**

- 1: C1-S2-C3-C4 61°; S2-C3-C4-C5 64°; C3-C4-C5-C6 45°; C4-C5-C6-O7 158°; C5-C6-O7-H21 69°; hydrogen bond O7-H···N10 1.85 Å | 0.0
- 2: C1-S2-C3-C4 -175°; S2-C3-C4-C5 -90°; C3-C4-C5-C6 -175°; C4-C5-C6-O7 153°; C5-C6-O7-H21 24°; hydrogen bond O7-H···N10 1.92 Å | 5.0
- 3: C1-S2-C3-C4 -74°; S2-C3-C4-C5 175°; C3-C4-C5-C6 46°; C4-C5-C6-O7 -64°; C5-C6-O7-H21 -50°; hydrogen bond O7-H···N10 1.85 Å | 6.4
- 4: C1-S2-C3-C4 60°; S2-C3-C4-C5 53°; C3-C4-C5-C6 -177°; C4-C5-C6-O7 -67°; C5-C6-O7-H21 -179° | 6.7
- 5: C1-S2-C3-C4 -56°; S2-C3-C4-C5 -46°; C3-C4-C5-C6 -60°; C4-C5-C6-O7 152°; C5-C6-O7-H21 -76° | 6.8

**CSCC[C@H](S)CN(C)C**

- 1: C1-S2-C3-C4 60°; S2-C3-C4-C5 52°; C3-C4-C5-S6 -174°; C4-C5-S6-H19 -159°; C4-C5-C7-N8 177° | 0.0
- 2: C1-S2-C3-C4 -71°; S2-C3-C4-C5 174°; C3-C4-C5-S6 -170°; C4-C5-S6-H19 -157°; C4-C5-C7-N8 176° | 3.5
- 3: C1-S2-C3-C4 101°; S2-C3-C4-C5 -61°; C3-C4-C5-S6 -69°; C4-C5-S6-H19 177°; C4-C5-C7-N8 -58° | 3.9
- 4: C1-S2-C3-C4 70°; S2-C3-C4-C5 -179°; C3-C4-C5-S6 72°; C4-C5-S6-H19 -72°; C4-C5-C7-N8 -48° | 4.6
- 5: C1-S2-C3-C4 -71°; S2-C3-C4-C5 -175°; C3-C4-C5-S6 66°; C4-C5-S6-H19 -160°; C4-C5-C7-N8 -178° | 4.8

**FC[C@H](F)CCC(F)(F)F**

- 1: F1-C2-C3-F4 71°; C2-C3-C5-C6 180°; C3-C5-C6-C7 178°; C5-C6-C7-F8 60° | 0.0
- 2: F1-C2-C3-F4 71°; C2-C3-C5-C6 178°; C3-C5-C6-C7 74°; C5-C6-C7-F8 -66° | 1.0
- 3: F1-C2-C3-F4 76°; C2-C3-C5-C6 -55°; C3-C5-C6-C7 -64°; C5-C6-C7-F8 -51° | 2.2
- 4: F1-C2-C3-F4 -68°; C2-C3-C5-C6 -73°; C3-C5-C6-C7 -174°; C5-C6-C7-F8 -59° | 6.9
- 5: F1-C2-C3-F4 -66°; C2-C3-C5-C6 -61°; C3-C5-C6-C7 -61°; C5-C6-C7-F8 -171° | 9.6